# Reaction enthalpies from bond strengths (calculated, gas phase, 298.15 K, bond dissociation enthalpies in kJ/mol, ±3 kJ/mol)

CC(=O)CNC(=O)c1cccc(NC(C)=O)c1 + Br (hydrogen bromide) → CC(=O)CNC(=O)c1cccc(Br)c1 + CC(N)=O (acetamide); broken C-N in CC(=O)CNC(=O)c1cccc(NC(C)=O)c1 461.9, Br-H in Br (hydrogen bromide) 364.7; formed C-Br in CC(=O)CNC(=O)c1cccc(Br)c1 342.2, N-H in CC(N)=O (acetamide) 466.9; ΔH 826.6 - 809.1 = 17.5 kJ/mol